Computed positions (Å) and forces (eV/Å, ±0.009), one bond to hydrogen stretched or pressed. Atoms in the order of the SMILES, hydrogens last

molecule,bond,relaxed length (Å),length (Å),"force on H, away from its neighbour (eV/Å)",energy above the relaxed shape (eV)
FC(F)/C=C/C=C\c1cccs1,C10–H19,1.078,1.186,-2.840,0.170

FC(F)/C=C/C=C\c1cccs1

F1: at (2.634, 3.475, 1.212); force (-0.001, 0.010, -0.003)
C2: at (2.359, 2.155, 1.406); force (-0.020, 0.013, 0.018)
F3: at (3.009, 1.797, 2.550); force (0.000, -0.008, 0.000)
C4: at (0.898, 1.946, 1.555); force (0.011, -0.012, -0.014)
C5: at (0.219, 1.131, 0.738); force (0.009, 0.021, 0.030)
C6: at (-1.213, 0.927, 0.828); force (-0.029, -0.034, -0.020)
C7: at (-1.925, 0.016, 0.134); force (0.030, 0.028, 0.028)
C8: at (-1.390, -1.006, -0.755); force (-0.012, -0.008, -0.008)
C9: at (-0.230, -1.739, -0.668); force (0.088, -0.014, 0.055)
C10: at (-0.080, -2.671, -1.727); force (2.064, -1.655, -0.240)
C11: at (-1.130, -2.641, -2.601); force (0.051, -0.097, -0.074)
S12: at (-2.302, -1.487, -2.138); force (0.013, -0.004, 0.001)
H13: at (2.793, 1.594, 0.580); force (0.008, -0.012, -0.012)
H14: at (0.417, 2.484, 2.362); force (-0.003, 0.002, -0.002)
H15: at (0.752, 0.613, -0.051); force (0.005, -0.008, -0.012)
H16: at (-1.753, 1.590, 1.492); force (0.002, 0.000, -0.001)
H17: at (-3.003, 0.034, 0.242); force (0.000, -0.001, -0.006)
H18: at (0.464, -1.642, 0.153); force (-0.012, -0.005, -0.016)
H19: at (0.843, -3.408, -1.836); force (-2.209, 1.767, 0.256)
H20: at (-1.275, -3.236, -3.487); force (0.002, 0.015, 0.021)